Isomers, computed (isolated molecules, 298.15 K):

**C6H15NO2Si (±1.9 kJ/mol)**

isomer: relative enthalpy (kJ/mol)
- CN(C)CC(=O)C[C@@H](O)[SiH3]: 259.6
- CO/C(CCCO)=N/C[SiH3]: 251.4
- COCCN(C)C(=O)C[SiH3]: 210.3
- C[Si](C)(C)C/C(CO)=N\O: 192.0
- CC(C)(C)N[C@@H]([SiH3])C(=O)O: 125.7
- CC(=O)C[SiH2]OCN(C)C: 91.2
- C[Si](C)(C)[C@@](N)(O)CC=O: 78.0
- C[Si](C)(C)C[C@@](N)(O)C=O: 55.1
- C[Si](C)(C)COCC(N)=O: 51.9
- C[Si](C)(C)[C@@H](O)CC(N)=O: 4.2
- CC(C)(C)[SiH2]OCC(N)=O: 1.2
- C[Si](C)(C)[C@@H](N)CC(=O)O: 0.0

**C9H7FN2 (±2 kJ/mol)**

- N#Cc1ccc([C@@H]2N[C@H]2F)cc1: 111.9
- N#C/C=N\Cc1ccc(F)cc1: 98.6
- Fc1cc(-c2ccccc2)[nH]n1: 37.1
- C=Cc1nc2ccc(F)cc2[nH]1: 0.0

**C4H7N3O (±0.8 kJ/mol)**

- [N-]=[N+]=N/C=C\CCO: 1.8
- [N-]=[N+]=N/C=C/CCO: 0.0

**C7H14ClNO2S (±0.9 kJ/mol)**

- NS(=O)(=O)[C@@H]1CCC[C@H](Cl)CC1: 1.0
- NS(=O)(=O)[C@@H]1CCC[C@@H](Cl)CC1: 0.0

**C9H15NOS (±0.9 kJ/mol)**

- C=CO/N=C\[C@@H]1CSCC[C@@H]1C: 3.0
- C=CO/N=C/[C@@H]1CSCC[C@@H]1C: 2.6
- C=CO/N=C\[C@@H]1CSCC[C@H]1C: 2.4
- C=CO/N=C/[C@@H]1CSCC[C@H]1C: 0.0

**C11H10N4O6 (±4 kJ/mol)**

- CCOc1ccc([N+](=O)[O-])c(Oc2conn2)c1C(N)=O: 204.5
- O=C(O[C@@H](O)COc1nc([N+](=O)[O-])n[nH]1)c1ccccc1: 0.0

**C10H9NO (±0.9 kJ/mol)**

- N#C[C@@H](c1ccccc1)[C@@H]1CO1: 0.7
- N#C[C@@H](c1ccccc1)[C@H]1CO1: 0.0

**C8H10N2O4 (±3 kJ/mol)**

- C[C@@H]1CO[C@@H](C(=O)Oc2cnon2)C1: 268.5
- NCC(O)(O)c1ccc([N+](=O)[O-])cc1: 222.9
- NC(O)(O)Cc1ccc([N+](=O)[O-])cc1: 202.1
- COc1cc(NN)cc(O)c1C(=O)O: 38.2
- CC(=O)Nc1cc(N)oc1OC(C)=O: 0.0